Heats of reaction (computed, isolated molecules, 298.15 K, ±3 kJ/mol)

reaction,reaction enthalpy (kJ/mol)
CC#CC1C=C(CO)C1 + Cl -> CC#CC1CC(Cl)(CO)C1,-96.2
CC#CC1C=C(CO)C1 + Br -> CC#CC1CC(Br)(CO)C1,-102.5
CC#CC1C=C(CO)C1 + [H][H] -> CC=CC1C=C(CO)C1,-164.7
CC#CC1C=C(CO)C1 + Br -> CC#CC1CC(CO)C1Br,-96.3
NC(=O)CB(O)O + C -> CCB(O)O + NC=O,66.9
NC(=O)CB(O)O + O -> N + O=C(O)CB(O)O,9.1
NC(=O)CB(O)O + C -> CB(O)O + CC(N)=O,32.2
NC(=O)CB(O)O + ClCl -> NC(=O)C(Cl)B(O)O + Cl,-106.8
SN1CCN=N1 + ClCl -> SN1N=NCC1Cl + Cl,-138.4
SN1CCN=N1 + ClCl -> SN1CC(Cl)N=N1 + Cl,-117.7
C=CC(OC)OC(C)=N + Cl -> COC(CCCl)OC(C)=N,-71.9
C=CC(OC)OC(C)=N + Cl -> COC(OC(C)=N)C(C)Cl,-76.8
C=CC(OC)OC(C)=N + Br -> COC(OC(C)=N)C(C)Br,-84.8
C=CC(OC)OC(C)=N + C=CC=C -> COC(OC(C)=N)C1CC=CCC1,-175.0
CN(C)CNCC(N)=O + ClCl -> CN(C)CNC(Cl)C(N)=O + Cl,-133.2
CN(C)CNCC(N)=O + O -> CN(C)CNCC(=O)O + N,4.5
CN(C)CNCC(N)=O + C -> CCNCN(C)C + NC=O,41.2
CN(C)CNCC(N)=O + ClCl -> CN(CCl)CNCC(N)=O + Cl,-145.8
SC1CCCCCN1 + ClCl -> SC1(Cl)CCCCCN1 + Cl,-146.7
SC1CCCCCN1 + ClCl -> SC1NCCCCC1Cl + Cl,-131.1